# Calculated enthalpies of isomers (gas phase, 298.15 K)

## C8H12 (±0.18 kcal/mol)

isomer: ΔH relative to the lowest isomer listed (kcal/mol)
C=C[C@H]1C[C@@H]1/C=C/C: 0.0
C=C[C@H]1C[C@@H]1/C=C\C: 0.1
C=C[C@H]1C[C@H]1/C=C/C: 0.3
C=C[C@H]1C[C@H]1/C=C\C: 1.9

## C13H22N2OS (±0.3 kcal/mol)

C(=N/[C@H]1CCOC1)/N1CC[C@H]2CCCS[C@@H]2C1: 0.0
C(=N/[C@H]1CCOC1)/N1CC[C@@H]2CCCS[C@@H]2C1: 1.8
C(=N/[C@H]1CCOC1)/N1CC[C@H]2CCCS[C@H]2C1: 2.7
C(=N/[C@H]1CCOC1)/N1CC[C@@H]2CCCS[C@H]2C1: 4.2

## C7H11BF2O3 (±0.2 kcal/mol)

C=C[C@H](OC/C=C\B(O)O)C(F)F: 0.0
C=C[C@H](OC/C=C/B(O)O)C(F)F: 0.3

## C9H15NO2S (±0.6 kcal/mol)

CN(C)[C@H](O)[C@H](O)Cc1cccs1: 0.0
C=C[C@H](S/C=C\OC(C)=O)N(C)C: 22.1
C=C[C@H](N/C=C\CC(C)=O)[S@@](C)=O: 30.5
C=C[C@H](N/C=C\C1CC1)S(C)(=O)=O: 43.4
C=C[C@H](S/C=C\[N+](=O)[O-])C(C)(C)C: 70.5
C=C[C@H](S/C=C/C(C)(C)C)[N+](=O)[O-]: 73.1